Conformers, calculated (isolated molecules, atoms numbered as in the SMILES, hydrogens last, from a machine-learned potential, ±0.1 kcal/mol):

c1cc(CN[C@H]2CCCN2)c2c(c1)[C@@H](NC1CC1)CCC2:

conformer	shape	energy above the lowest (kcal/mol)
1	C2-C3-C4-N5 -74°; C3-C4-N5-C6 -62°; C4-N5-C6-C7 167°; C12-C14-N15-C16 -171°; C14-N15-C16-C17 152°	0.00
2	C2-C3-C4-N5 -103°; C3-C4-N5-C6 -169°; C4-N5-C6-C7 165°; C12-C14-N15-C16 -176°; C14-N15-C16-C17 151°	1.18
3	C2-C3-C4-N5 -104°; C3-C4-N5-C6 176°; C4-N5-C6-C7 178°; C12-C14-N15-C16 -159°; C14-N15-C16-C17 140°	1.31
4	C2-C3-C4-N5 -113°; C3-C4-N5-C6 64°; C4-N5-C6-C7 62°; C12-C14-N15-C16 -76°; C14-N15-C16-C17 -156°	1.89
5	C2-C3-C4-N5 10°; C3-C4-N5-C6 70°; C4-N5-C6-C7 79°; C12-C14-N15-C16 -167°; C14-N15-C16-C17 -97°	3.37

CS(=O)(=O)[C@]1(Cc2cn[nH]c2)CSN[C@H]1O[C@H]1CCCCN1:

conformer	shape	energy above the lowest (kcal/mol)
1	C1-S2-C5-C6 -70°; S2-C5-C6-C7 64°; C5-C6-C7-C8 59°; N14-C15-O16-C17 -51°; C15-O16-C17-C18 -172°; O16 on C17 equatorial; hydrogen bond N14-H···O3 2.21 Å	0.00
2	C1-S2-C5-C6 80°; S2-C5-C6-C7 -60°; C5-C6-C7-C8 100°; N14-C15-O16-C17 -89°; C15-O16-C17-C18 75°; O16 on C17 axial; hydrogen bond N14-H···O4 2.18 Å	0.88
3	C1-S2-C5-C6 80°; S2-C5-C6-C7 -58°; C5-C6-C7-C8 -73°; N14-C15-O16-C17 -70°; C15-O16-C17-C18 160°; O16 on C17 equatorial; hydrogen bond N14-H···O4 2.18 Å	2.10
4	C1-S2-C5-C6 83°; S2-C5-C6-C7 -62°; C5-C6-C7-C8 -82°; N14-C15-O16-C17 -95°; C15-O16-C17-C18 -75°; O16 on C17 equatorial	2.75

CS(=O)(=O)[C@]1(Cc2cn[nH]c2)CSN[C@@H]1O[C@H]1CCCCN1:

conformer	shape	energy above the lowest (kcal/mol)
1	C1-S2-C5-C6 156°; S2-C5-C6-C7 80°; C5-C6-C7-C8 113°; N14-C15-O16-C17 103°; C15-O16-C17-C18 -177°; O16 on C17 equatorial	0.00
2	C1-S2-C5-C6 162°; S2-C5-C6-C7 -97°; C5-C6-C7-C8 84°; N14-C15-O16-C17 103°; C15-O16-C17-C18 -178°; O16 on C17 equatorial	1.78
3	C1-S2-C5-C6 37°; S2-C5-C6-C7 76°; C5-C6-C7-C8 -77°; N14-C15-O16-C17 82°; C15-O16-C17-C18 160°; O16 on C17 equatorial; hydrogen bond N14-H···N22 2.20 Å	2.92
4	C1-S2-C5-C6 -86°; S2-C5-C6-C7 65°; C5-C6-C7-C8 -95°; N14-C15-O16-C17 -26°; C15-O16-C17-C18 153°; O16 on C17 equatorial	3.73

CO/C(CCC(C)=O)=N/CCl:

conformer	shape	energy above the lowest (kcal/mol)
1	C1-O2-C3-C4 179°; O2-C3-C4-C5 52°; C3-C4-C5-C6 66°; C4-C5-C6-C7 -171°; C3-N9-C10-Cl11 -75°	0.00
2	C1-O2-C3-C4 -178°; O2-C3-C4-C5 71°; C3-C4-C5-C6 -177°; C4-C5-C6-C7 -175°; C3-N9-C10-Cl11 74°	0.55
3	C1-O2-C3-C4 178°; O2-C3-C4-C5 -72°; C3-C4-C5-C6 -179°; C4-C5-C6-C7 178°; C3-N9-C10-Cl11 -73°	0.56
4	C1-O2-C3-C4 -178°; O2-C3-C4-C5 80°; C3-C4-C5-C6 -178°; C4-C5-C6-C7 178°; C3-N9-C10-Cl11 -84°	1.98

CO/C(CCC(C)=O)=N\CCl:

conformer	shape	energy above the lowest (kcal/mol)
1	C1-O2-C3-C4 5°; O2-C3-C4-C5 -175°; C3-C4-C5-C6 66°; C4-C5-C6-C7 -147°; C3-N9-C10-Cl11 -179°	0.00
2	C1-O2-C3-C4 -16°; O2-C3-C4-C5 139°; C3-C4-C5-C6 -64°; C4-C5-C6-C7 165°; C3-N9-C10-Cl11 -81°	0.90
3	C1-O2-C3-C4 1°; O2-C3-C4-C5 179°; C3-C4-C5-C6 -180°; C4-C5-C6-C7 178°; C3-N9-C10-Cl11 -79°	1.33
4	C1-O2-C3-C4 -1°; O2-C3-C4-C5 179°; C3-C4-C5-C6 179°; C4-C5-C6-C7 180°; C3-N9-C10-Cl11 -179°	1.61

C1C[C@H]2CC[C@H]3CC[C@@H]3[C@H]2N1:

conformer	shape	energy above the lowest (kcal/mol)
1	C2 on C3 axial; C7 on C6 equatorial; C8 on C9 equatorial; N11 on C10 equatorial	0.00
2	differs in other angles	0.55
3	differs in other angles	1.60